Enthalpies of isomers (computed, gas phase, 298.15 K)

**C11H14O (±0.2 kcal/mol)**

isomer	enthalpy above the lowest of these (kcal/mol)
C/C=C(\O)Cc1ccc(C)cc1	0.0
C/C=C(/O)Cc1ccc(C)cc1	1.9

**C7H8O4 (±0.2 kcal/mol)**

isomer	enthalpy above the lowest of these (kcal/mol)
C=C(CO/C=C/C=O)C(=O)O	0.0
C=C(CO/C=C\C=O)C(=O)O	2.4

**C10H16S (±0.5 kcal/mol)**

isomer	enthalpy above the lowest of these (kcal/mol)
C1C[C@H]2C[C@H]3CC[C@H]3S[C@@H]2C1	0.0
C#C[C@H]1C[C@@H](CC)CC[C@@H]1S	17.9

**C4H5F3O (±0.18 kcal/mol)**

isomer	enthalpy above the lowest of these (kcal/mol)
C/C=C\OC(F)(F)F	0.0
C/C=C/OC(F)(F)F	0.5

**C9H10N2O4S (±0.7 kcal/mol)**

isomer	enthalpy above the lowest of these (kcal/mol)
CS(=O)(=O)C/N=C/c1ccc([N+](=O)[O-])cc1	0.0
CS(=O)(=O)[N@]1C[C@H]1c1ccc([N+](=O)[O-])cc1	9.6
CS(=O)(=O)[C@H]1CN1c1ccc([N+](=O)[O-])cc1	18.8
C[S@](=O)/C(Cc1ccc([N+](=O)[O-])cc1)=N\O	35.4

**C20H25ClN2O (±1 kcal/mol)**

isomer	enthalpy above the lowest of these (kcal/mol)
OC[C@H](Nc1cccc2ccc(Cl)nc12)[C@H]1C[C@@H]2CCCC[C@@H]2C1	0.0
C#C[C@H](C(=O)[C@H]1C[C@@H]2CC[C@H]3CCCC[C@@H]3[C@@H]2N1)c1c[nH]cc1Cl	52.8